Skateboard cut from silicon carbide, C41H82Si30, heated, 1.5 ps at each temperature, calculated:

temperature (K)	bonds left from before heating	pieces	outcome
300	100%	1	holds its shape
700	100%	1	holds its shape
1100	100%	1	holds its shape
1600	99%	1	holds its shape
2200	99%	1	bends but holds